**Reaction energies, computed (isolated molecules, 298.15 K, machine-learned potential, ±0.8 kcal/mol)**

reaction: type | reaction enthalpy (kcal/mol) | Gibbs energy of reaction (kcal/mol)
N#CPCc1ccc(C(F)(F)F)cc1 + ClCl -> N#CPCc1ccc(C(F)(F)F)c(Cl)c1 + Cl: chlorination of the aromatic ring | -25.7 | -24.9
N#CPCc1ccc(C(F)(F)F)cc1 + ClCl -> N#CPC(Cl)c1ccc(C(F)(F)F)cc1 + Cl: chlorination of a saturated carbon | -25.4 | -24.8